# Bond strengths (calculated, isolated molecules, 298.15 K, some bonds left out, ±0.6 kcal/mol)

## CS(=O)(=O)CNC(=O)C(CO)C[N+](=O)[O-]

bond: radicals formed, bond dissociation enthalpy (kcal/mol)
C-S: C[S](=O)=O + [CH2]NC(=O)C(CO)C[N+](=O)[O-], 65.7
C-S: [CH3] (methyl radical) + O=C(NC[S](=O)=O)C(CO)C[N+](=O)[O-], 72.2
C-C: CS(=O)(=O)CNC(=O)[CH]C[N+](=O)[O-] + [CH2]O, 85.0
C-C: CS(=O)(=O)CNC(=O)[CH]CO + [CH2][N+](=O)[O-], 86.5
C-C: CS(=O)(=O)CN[C]=O + O=[N+]([O-])C[CH]CO, 91.1
C-H: CS(=O)(=O)CNC(=O)[C](CO)C[N+](=O)[O-] + [H] (hydrogen atom), 94.5
C-H: CS(=O)(=O)CNC(=O)C([CH]O)C[N+](=O)[O-] + [H] (hydrogen atom), 95.9
C-O: [CH2]C(C[N+](=O)[O-])C(=O)NCS(C)(=O)=O + [OH] (hydroxyl radical), 96.3
C-H: CS(=O)(=O)CNC(=O)C([CH][N+](=O)[O-])CO + [H] (hydrogen atom), 96.8
C-H: CS(=O)(=O)[CH]NC(=O)C(CO)C[N+](=O)[O-] + [H] (hydrogen atom), 98.9
C-N: CS(=O)(=O)C[NH] + O=[C]C(CO)C[N+](=O)[O-], 102.6
C-N: [CH2]S(C)(=O)=O + [NH]C(=O)C(CO)C[N+](=O)[O-], 102.8
C-H: [CH2]S(=O)(=O)CNC(=O)C(CO)C[N+](=O)[O-] + [H] (hydrogen atom), 104.5
O-H: CS(=O)(=O)CNC(=O)C(C[O])C[N+](=O)[O-] + [H] (hydrogen atom), 107.6
N-H: CS(=O)(=O)C[N]C(=O)C(CO)C[N+](=O)[O-] + [H] (hydrogen atom), 113.2

## OB(O)C=Cc1ccc(F)cc1

C-H: OB(O)C=[C]c1ccc(F)cc1 + [H] (hydrogen atom), 101.7
C-H: OB(O)[C]=Cc1ccc(F)cc1 + [H] (hydrogen atom), 104.9
C-H: OB(O)C=Cc1[c]cc(F)cc1 + [H] (hydrogen atom), 112.5
O-H: [O]B(O)C=Cc1ccc(F)cc1 + [H] (hydrogen atom), 115.0
C-H: OB(O)C=Cc1c[c]c(F)cc1 + [H] (hydrogen atom), 115.0
C-C: [CH]=CB(O)O + Fc1cc[c]cc1, 115.5
C-B: O[B]O + [CH]=Cc1ccc(F)cc1, 116.6
C-F: OB(O)C=Cc1cc[c]cc1 + [F] (fluorine atom), 126.7
B-O: [OH] (hydroxyl radical) + O[B]C=Cc1ccc(F)cc1, 149.1

## CC(=O)OC(C)c1ccc(C#N)cc1

C-O: CC([O])=O + C[CH]c1ccc(C#N)cc1, 76.5
C-C: CC(=O)O[CH]c1ccc(C#N)cc1 + [CH3] (methyl radical), 76.9
C-H: C[C](OC(C)=O)c1ccc(C#N)cc1 + [H] (hydrogen atom), 87.4
C-C: [CH3] (methyl radical) + CC(O[C]=O)c1ccc(C#N)cc1, 94.6
C-H: [CH2]C(=O)OC(C)c1ccc(C#N)cc1 + [H] (hydrogen atom), 98.5
C-O: C[C]=O (acetyl radical) + CC([O])c1ccc(C#N)cc1, 100.7
C-C: C[CH]OC(C)=O + N#Cc1cc[c]cc1, 101.7
C-H: [CH2]C(OC(C)=O)c1ccc(C#N)cc1 + [H] (hydrogen atom), 103.2
C-H: CC(=O)OC(C)c1[c]cc(C#N)cc1 + [H] (hydrogen atom), 113.3
C-H: CC(=O)OC(C)c1c[c]c(C#N)cc1 + [H] (hydrogen atom), 114.4
C-C: CC(=O)OC(C)c1cc[c]cc1 + [C]#N, 134.1

## CC(=O)CC(=O)Nc1cccc([N+](=O)[O-])c1

C-N: CC(=O)CC(=O)Nc1c[c]ccc1 + O=[N+][O-], 73.6
C-C: C[C]=O (acetyl radical) + [CH2]C(=O)Nc1cccc([N+](=O)[O-])c1, 81.2
C-C: [CH2]C(C)=O + O=[C]Nc1cccc([N+](=O)[O-])c1, 84.2
C-C: [CH3] (methyl radical) + O=[C]CC(=O)Nc1cccc([N+](=O)[O-])c1, 87.3
C-N: CC(=O)C[C]=O + [NH]c1cccc([N+](=O)[O-])c1, 88.1
C-H: CC(=O)[CH]C(=O)Nc1cccc([N+](=O)[O-])c1 + [H] (hydrogen atom), 90.7
C-H: [CH2]C(=O)CC(=O)Nc1cccc([N+](=O)[O-])c1 + [H] (hydrogen atom), 96.2
N-H: CC(=O)CC(=O)[N]c1cccc([N+](=O)[O-])c1 + [H] (hydrogen atom), 102.4
C-H: CC(=O)CC(=O)Nc1c[c]cc([N+](=O)[O-])c1 + [H] (hydrogen atom), 113.3
C-N: CC(=O)CC([NH])=O + O=[N+]([O-])c1c[c]ccc1, 113.6
C-H: CC(=O)CC(=O)Nc1[c]ccc([N+](=O)[O-])c1 + [H] (hydrogen atom), 113.7
C-H: CC(=O)CC(=O)Nc1cc[c]c([N+](=O)[O-])c1 + [H] (hydrogen atom), 116.2
C-H: CC(=O)CC(=O)Nc1[c]c([N+](=O)[O-])ccc1 + [H] (hydrogen atom), 116.4